Computed bonds broken and formed (gas phase, 298.15 K, bond dissociation enthalpies in kJ/mol, ±2 kJ/mol)

Cc1ncnc2ccc(Cl)cc12 + CCl -> C + Cc1ncnc2c(Cl)cc(Cl)cc12
Broken: H-C in Cc1ncnc2ccc(Cl)cc12 482.8, C-Cl in CCl 349.7
Formed: H-C in C 438.0, C-Cl in Cc1ncnc2c(Cl)cc(Cl)cc12 404.6
ΔH = 832.5 - 842.6 = -10.1 kJ/mol

COCc1ccc(S(C)=O)cc1 + [H][H] -> Cc1ccc(S(C)=O)cc1 + CO
Broken: C-O in COCc1ccc(S(C)=O)cc1 303.9, H-H in [H][H] 435.4
Formed: C-H in Cc1ccc(S(C)=O)cc1 374.4, O-H in CO 438.1
ΔH = 739.3 - 812.5 = -73.2 kJ/mol

CC(=O)OCOC(=O)NCCO + O -> CC(=O)OCOC(=O)NCO + CO
Broken: C-C in CC(=O)OCOC(=O)NCCO 344.3, O-H in O 496.4
Formed: C-O in CC(=O)OCOC(=O)NCO 390.3, C-H in CO 401.6
ΔH = 840.7 - 791.9 = 48.8 kJ/mol

CC(C)(C)CC(F)[SiH3] + CCl -> CC(C)(C)C + FC([SiH3])CCl
Broken: C-C in CC(C)(C)CC(F)[SiH3] 352.2, C-Cl in CCl 349.7
Formed: C-C in CC(C)(C)C 366.4, C-Cl in FC([SiH3])CCl 341.7
ΔH = 701.9 - 708.1 = -6.2 kJ/mol